## Bond dissociation enthalpy by substituent (calculated, gas phase, 298.15 K, ±0.5 kcal/mol)

substituent,molecule,product,bond dissociation enthalpy (kcal/mol)
methylthio,COCOC(=O)CSC,[CH2]OC + CSCC([O])=O,87.6
H,COCOC(C)=O,[CH2]OC + CC([O])=O,88.7
isopropyl,COCOC(=O)CC(C)C,[CH2]OC + CC(C)CC([O])=O,89.0
ethyl,CCCC(=O)OCOC,CCCC([O])=O + [CH2]OC,89.6
vinyl,C=CCC(=O)OCOC,C=CCC([O])=O + [CH2]OC,89.8
methoxy,COCOC(=O)COC,[CH2]OC + COCC([O])=O,90.2
oxiranyl,COCOC(=O)CC1CO1,[CH2]OC + [O]C(=O)CC1CO1,90.3
benzyl,COCOC(=O)CCc1ccccc1,[CH2]OC + [O]C(=O)CCc1ccccc1,90.5
nitrosooxy,COCOC(=O)CON=O,[CH2]OC + [O]C(=O)CON=O,91.2
formyl,COCOC(=O)CC=O,[CH2]OC + [O]C(=O)CC=O,91.2
acetoxy,COCOC(=O)COC(C)=O,[CH2]OC + CC(=O)OCC([O])=O,91.4
carbamoyl,COCOC(=O)CC(N)=O,[CH2]OC + NC(=O)CC([O])=O,91.5
trifluoromethyl,COCOC(=O)CC(F)(F)F,[CH2]OC + [O]C(=O)CC(F)(F)F,91.6
fluoro,COCOC(=O)CF,[CH2]OC + [O]C(=O)CF,91.7
methoxycarbonyl,COCOC(=O)CC(=O)OC,[CH2]OC + COC(=O)CC([O])=O,91.7
carboxy,COCOC(=O)CC(=O)O,[CH2]OC + [O]C(=O)CC(=O)O,91.7
acetamido,COCOC(=O)CNC(C)=O,[CH2]OC + CC(=O)NCC([O])=O,91.9
dimethoxyphosphoryl,COCOC(=O)CP(=O)(OC)OC,[CH2]OC + COP(=O)(CC([O])=O)OC,92.3
hydroxy,COCOC(=O)CO,[CH2]OC + [O]C(=O)CO,92.8
methylsulfonyl,COCOC(=O)CS(C)(=O)=O,[CH2]OC + CS(=O)(=O)CC([O])=O,93.7

substituent,molecule,product,bond dissociation enthalpy (kcal/mol)
methylsulfonyl,CS(=O)(=O)CC(O)CO,CS(=O)(=O)C[C](O)CO + [H],91.0
tert-butyl,CC(C)(C)CC(O)CO,CC(C)(C)C[C](O)CO + [H],92.2
aminomethyl,NCCC(O)CO,NCC[C](O)CO + [H],93.3
H,CC(O)CO,C[C](O)CO + [H],93.4
methyl,CCC(O)CO,CC[C](O)CO + [H],93.6
dimethylamino,CN(C)CC(O)CO,CN(C)C[C](O)CO + [H],93.7
nitro,O=[N+]([O-])CC(O)CO,O=[N+]([O-])C[C](O)CO + [H],93.8
methylthio,CSCC(O)CO,CSC[C](O)CO + [H],93.8
mercapto,OCC(O)CS,OC[C](O)CS + [H],94.0
amino,NCC(O)CO,NC[C](O)CO + [H],94.1
acetoxy,CC(=O)OCC(O)CO,CC(=O)OC[C](O)CO + [H],94.2
cyclopropyl,OCC(O)CC1CC1,OC[C](O)CC1CC1 + [H],94.3
trifluoromethyl,OCC(O)CC(F)(F)F,OC[C](O)CC(F)(F)F + [H],94.5
formyl,O=CCC(O)CO,O=CC[C](O)CO + [H],94.5
acetyl,CC(=O)CC(O)CO,CC(=O)C[C](O)CO + [H],94.5
carboxy,O=C(O)CC(O)CO,O=C(O)C[C](O)CO + [H],94.6
acetamido,CC(=O)NCC(O)CO,CC(=O)NC[C](O)CO + [H],94.8
methoxy,COCC(O)CO,COC[C](O)CO + [H],95.3
ethynyl,C#CCC(O)CO,C#CC[C](O)CO + [H],95.3
hydroxy,glycerol (OCC(O)CO),OC[C](O)CO + [H],95.6

substituent,molecule,product,bond dissociation enthalpy (kcal/mol)
vinyl,C=CCNC(C)=O,C=C[CH]NC(C)=O + [H],79.3
2-furyl,CC(=O)NCc1ccco1,CC(=O)N[CH]c1ccco1 + [H],79.4
formyl,CC(=O)NCC=O,CC(=O)N[CH]C=O + [H],79.8
2-thienyl,CC(=O)NCc1cccs1,CC(=O)N[CH]c1cccs1 + [H],80.1
isopropenyl,C=C(C)CNC(C)=O,C=C(C)[CH]NC(C)=O + [H],81.7
4-methylphenyl,CC(=O)NCc1ccc(C)cc1,CC(=O)N[CH]c1ccc(C)cc1 + [H],82.4
phenyl,CC(=O)NCc1ccccc1,CC(=O)N[CH]c1ccccc1 + [H],82.5
4-cyanophenyl,CC(=O)NCc1ccc(C#N)cc1,CC(=O)N[CH]c1ccc(C#N)cc1 + [H],82.7
4-fluorophenyl,CC(=O)NCc1ccc(F)cc1,CC(=O)N[CH]c1ccc(F)cc1 + [H],83.2
4-methoxyphenyl,COc1ccc(CNC(C)=O)cc1,COc1ccc([CH]NC(C)=O)cc1 + [H],83.9
cyano,CC(=O)NCC#N,CC(=O)N[CH]C#N + [H],84.6
silyl,CC(=O)NC[SiH3],CC(=O)N[CH][SiH3] + [H],87.9
oxiranyl,CC(=O)NCC1CO1,CC(=O)N[CH]C1CO1 + [H],90.7
methylsulfinyl,CC(=O)NCS(C)=O,CC(=O)N[CH]S(C)=O + [H],92.6
dimethylamino,CC(=O)NCN(C)C,CC(=O)N[CH]N(C)C + [H],93.4
chloro,CC(=O)NCCl,CC(=O)N[CH]Cl + [H],93.7
allyl,C=CCCNC(C)=O,C=CC[CH]NC(C)=O + [H],94.0
isopropyl,CC(=O)NCC(C)C,CC(=O)N[CH]C(C)C + [H],94.0
bromo,CC(=O)NCBr,CC(=O)N[CH]Br + [H],95.9
acetamido,CC(=O)NCNC(C)=O,CC(=O)N[CH]NC(C)=O + [H],97.9